# Calculated isomers (isolated molecules, 298.15 K)

## C17H26N2O2 (±0.013 eV)

| isomer | enthalpy above the lowest of these (eV) |
| --- | --- |
| CC(=O)N[C@@H]1CCC[C@@H]2C[C@@H](CCc3cocc3CN)[C@@H]21 | 0.000 |
| CC(=O)N[C@@H]1CCC[C@@H]2C[C@H](CCc3cocc3CN)[C@H]21 | 0.044 |
| CC(=O)N[C@@H]1CCC[C@@H]2C[C@H](CCc3cocc3CN)[C@@H]21 | 0.211 |
| CC(=O)N[C@@H]1CCC[C@@H]2C[C@@H](CCc3cocc3CN)[C@H]21 | 0.225 |

## C11H13N5O (±0.03 eV)

| isomer | enthalpy above the lowest of these (eV) |
| --- | --- |
| CC(C)(C(=O)Nc1ccccn1)c1nc[nH]n1 | 0.000 |
| OCc1ncc2c(n1)CC[C@@H]2Cc1cn[nH]n1 | 1.293 |
| CN[C@@H](Nc1nnnc2ccccc12)C(C)=O | 2.020 |
| NCC[C@@H](/C=N/O)c1ncc2ccncc2n1 | 2.312 |
| C(=N\C1CCCCC1)/c1cnnc2nnoc12 | 3.620 |
| c1cc2nocc2nc1/N=N/[C@@H]1CCCNC1 | 3.813 |

## C5H9NO (±0.014 eV)

| isomer | enthalpy above the lowest of these (eV) |
| --- | --- |
| CCC1=NOCC1 | 0.000 |
| COCC#CCN | 0.891 |

## C7H12F2 (±0.008 eV)

| isomer | enthalpy above the lowest of these (eV) |
| --- | --- |
| FC[C@H]1CC[C@@H](F)CC1 | 0.000 |
| FC[C@H]1CC[C@H](F)CC1 | 0.007 |

## C11H12O2 (±0.01 eV)

| isomer | enthalpy above the lowest of these (eV) |
| --- | --- |
| COC(=O)C/C=C/c1ccccc1 | 0.000 |
| COC(=O)C/C=C\c1ccccc1 | 0.057 |

## C7H7F3N2O3S (±0.011 eV)

| isomer | enthalpy above the lowest of these (eV) |
| --- | --- |
| FC(F)(F)Oc1nc(CO[C@@H]2C[C@H]2S)no1 | 0.000 |
| FC(F)(F)Oc1nc(CO[C@@H]2C[C@@H]2S)no1 | 0.107 |